Geometry, computed (gas phase, Å, at the energy minimum)

42
C11H22F3N3O2Si
C -0.88 -0.67 1.97
C -0.46 3.61 -0.79
C 0.63 -0.94 2.19
H -0.39 4.37 -1.57
N 0.13 -0.74 -0.72
C 1.32 -1.85 1.17
H 0.76 -2.79 1.12
H 2.69 -3.88 0.74
H 0.78 0.96 0.30
C 1.41 -1.28 -0.24
H 0.36 3.79 -0.09
H -1.09 -1.85 -0.12
H 1.35 2.54 -3.25
C -1.59 -2.01 1.71
C -0.15 0.60 -0.17
H -1.39 3.75 -0.26
C -1.14 0.51 1.00
H 2.19 -0.51 -0.25
C -2.60 0.60 0.58
C -1.69 1.55 -2.75
H -1.28 -0.37 2.94
F -2.90 -0.17 -0.47
H -1.00 1.41 1.60
H 2.64 -2.31 2.64
H -1.66 0.52 -3.10
H 1.16 0.01 2.26
H 0.14 -0.72 -1.73
H -2.68 1.73 -2.33
O -2.04 -2.64 2.62
H 1.72 -2.07 -0.93
H 2.16 1.97 -1.80
H -1.58 2.20 -3.63
F -2.91 1.86 0.23
H 3.81 -2.81 0.20
H 0.72 -1.43 3.16
N 2.68 -2.08 1.66
O -1.62 -2.46 0.46
N 3.35 -3.17 1.03
Si -0.32 1.91 -1.55
H 1.46 0.82 -2.93
C 1.31 1.79 -2.46
F -3.42 0.26 1.58

Structure: C[Si](C)(C)[C@@H]1NC[C@@H](NN)C[C@H](C(=O)O)[C@@H]1C(F)(F)F

42
C11H22F3N3O2Si
H 1.59 -1.55 -0.16
H 3.27 2.23 1.19
C 2.55 2.07 1.99
H 2.57 -1.93 1.86
H -0.12 0.99 3.43
C 3.03 -0.94 1.83
H -0.75 1.72 -1.39
C 0.94 -0.84 -0.68
H -2.94 -0.24 -0.62
O -2.17 -2.51 0.26
F 2.94 -0.06 -1.61
H -0.01 -2.53 -1.51
N -3.98 1.64 -2.02
H -4.79 1.58 -2.62
C -1.40 -0.99 -1.90
N -0.67 0.68 0.46
H 3.08 2.17 2.94
C -2.24 0.15 -1.35
C 0.75 0.43 0.20
H -2.09 -1.78 -2.21
C -1.42 1.24 -0.66
C -0.35 -1.63 -0.99
H 1.82 2.88 1.93
H -2.39 -2.89 1.12
H 1.17 1.27 -0.36
O -0.20 -2.38 1.30
H -2.43 1.04 -3.17
F 1.89 -1.58 -2.72
Si 1.73 0.40 1.84
N -3.04 0.66 -2.46
H -0.90 -0.66 -2.81
C -0.87 -2.17 0.32
H -2.11 1.99 -0.28
H 3.66 -0.83 2.71
F 1.16 0.44 -2.69
H 3.67 -0.87 0.95
H 1.16 0.07 4.21
H -3.60 2.58 -2.11
H -0.01 -0.76 3.17
H -0.79 1.24 1.28
C 0.57 0.15 3.29
C 1.72 -0.51 -1.93

Structure: C[Si](C)(C)[C@@H]1NC[C@@H](NN)C[C@H](C(=O)O)[C@H]1C(F)(F)F

33
C13H17NO2
C -0.10 1.09 -1.73
H -1.85 -0.27 -0.49
C 0.14 0.70 2.61
H -1.03 -0.53 -2.79
H 0.22 1.37 1.76
H 0.88 0.99 3.35
H 1.90 -0.27 0.71
C 1.76 -0.92 1.57
H 0.87 2.82 -0.94
H -0.43 3.08 -5.02
C 0.28 3.10 -2.99
C -0.71 0.50 -2.83
C -0.82 1.23 -4.01
H -0.85 0.82 3.05
N -0.61 -2.47 0.58
O -0.41 -2.58 -1.76
C 0.26 -1.66 3.41
C 0.37 -0.75 2.18
H -0.64 -3.40 0.95
C -0.76 -1.15 1.22
C 0.40 2.39 -1.81
C -0.56 -2.02 -0.70
H -1.71 -1.05 1.74
H 2.51 -0.68 2.32
H 1.02 -1.39 4.14
C -0.34 2.52 -4.10
O 0.07 0.45 -0.53
H 0.41 -2.71 3.14
H 0.67 4.11 -3.05
C -0.83 -0.57 -0.23
H -0.72 -1.56 3.88
H -1.29 0.76 -4.87
H 1.92 -1.95 1.25

Structure: CC(C)(C)[C@@H]1NC(=O)[C@@H]1Oc1ccccc1